Computed geometry (gas phase, Å, at the energy minimum)

C[C@H]1C[C@](/N=C/n2nccn2)(C(=O)c2ccoc2)C[C@@H](Br)CN1, C15H18BrN5O2:

41
C[C@H]1C[C@](/N=C/n2nccn2)(C(=O)c2ccoc2)C[C@@H](Br)CN1 C15H18BrN5O2
C 0.287 3.731 1.591
C 0.759 2.287 1.524
C 0.178 1.616 0.268
C -0.033 0.104 0.334
N -0.212 -0.552 -0.960
C -0.375 0.120 -2.009
N -0.574 -0.536 -3.238
N -0.674 0.182 -4.359
C -0.831 -0.738 -5.300
C -0.821 -2.005 -4.693
N -0.656 -1.855 -3.385
C -1.333 -0.184 1.126
O -1.878 0.710 1.743
C -1.859 -1.561 1.185
C -1.576 -2.748 0.418
C -2.359 -3.717 0.942
O -3.104 -3.234 1.982
C -2.792 -1.932 2.109
C 1.066 -0.682 1.090
C 2.510 -0.210 1.019
Br 3.127 0.065 -0.823
C 2.842 1.012 1.876
N 2.220 2.275 1.568
H -0.799 3.774 1.651
H 0.717 4.228 2.457
H 0.601 4.274 0.696
H 0.407 1.769 2.418
H 0.861 1.838 -0.555
H -0.784 2.074 0.033
H -0.375 1.197 -2.142
H -0.941 -0.460 -6.332
H -0.925 -2.983 -5.126
H -0.919 -2.830 -0.428
H -2.512 -4.752 0.703
H -3.288 -1.383 2.888
H 0.822 -0.688 2.158
H 1.005 -1.713 0.748
H 3.140 -1.029 1.363
H 3.922 1.155 1.861
H 2.565 0.739 2.900
H 2.592 2.641 0.699

Rotational constants (GHz): 0.218, 0.193, 0.133

C[C@H]1C[C@](/N=C\n2nccn2)(C(=O)c2ccoc2)C[C@H](Br)CN1, C15H18BrN5O2:

41
C[C@H]1C[C@](/N=C\n2nccn2)(C(=O)c2ccoc2)C[C@H](Br)CN1 C15H18BrN5O2
C -3.143 -1.131 1.016
C -2.881 -0.306 -0.236
C -1.806 0.782 0.011
C -0.343 0.453 -0.366
N -0.043 -0.906 0.088
C 1.081 -1.469 0.171
N 2.384 -0.992 -0.094
N 2.697 0.235 -0.504
C 4.018 0.211 -0.590
C 4.469 -1.068 -0.215
N 3.423 -1.815 0.097
C 0.446 1.566 0.353
O 0.669 2.618 -0.208
C 0.797 1.384 1.777
C 0.383 0.410 2.754
C 1.003 0.753 3.906
O 1.779 1.860 3.726
C 1.636 2.230 2.437
C -0.121 0.608 -1.881
C -0.754 -0.470 -2.739
Br -0.341 -0.043 -4.611
C -2.261 -0.650 -2.612
N -2.653 -1.228 -1.338
H -2.250 -1.691 1.293
H -3.954 -1.835 0.834
H -3.419 -0.488 1.851
H -3.801 0.236 -0.473
H -2.060 1.691 -0.537
H -1.851 1.051 1.070
H 1.151 -2.499 0.504
H 4.566 1.079 -0.907
H 5.467 -1.464 -0.161
H -0.291 -0.416 2.615
H 1.002 0.339 4.897
H 2.179 3.098 2.114
H 0.949 0.641 -2.075
H -0.522 1.580 -2.167
H -0.267 -1.432 -2.584
H -2.765 0.309 -2.744
H -2.595 -1.302 -3.419
H -1.980 -1.927 -1.051

Rotational constants (GHz): 0.304, 0.162, 0.129

C[C@H]1C[C@](/N=C\n2nccn2)(C(=O)c2ccoc2)C[C@@H](Br)CN1, C15H18BrN5O2:

41
C[C@H]1C[C@](/N=C\n2nccn2)(C(=O)c2ccoc2)C[C@@H](Br)CN1 C15H18BrN5O2
C 2.793 0.660 -2.702
C 1.792 1.055 -1.629
C 1.419 -0.199 -0.839
C 0.592 -0.088 0.454
N 0.697 -1.399 1.114
C 0.152 -2.486 0.786
N -0.774 -2.790 -0.239
N -1.222 -4.045 -0.356
C -2.074 -3.975 -1.368
C -2.113 -2.649 -1.834
N -1.283 -1.919 -1.105
C -0.842 0.410 0.237
O -1.112 1.136 -0.700
C -1.870 0.130 1.256
C -3.246 0.525 1.131
C -3.850 0.149 2.278
O -2.954 -0.447 3.120
C -1.763 -0.452 2.486
C 1.266 0.865 1.478
C 1.051 2.357 1.286
Br 2.132 3.242 2.672
C 1.411 2.906 -0.093
N 2.395 2.083 -0.779
H 3.029 1.510 -3.343
H 3.717 0.305 -2.244
H 2.392 -0.134 -3.332
H 0.888 1.443 -2.110
H 0.895 -0.875 -1.516
H 2.352 -0.683 -0.536
H 0.365 -3.390 1.344
H -2.604 -4.846 -1.706
H -2.682 -2.206 -2.632
H -3.688 1.022 0.286
H -4.855 0.223 2.647
H -0.942 -0.888 3.025
H 0.906 0.594 2.469
H 2.333 0.651 1.448
H 0.035 2.648 1.544
H 1.798 3.916 0.019
H 0.482 2.967 -0.671
H 2.984 2.672 -1.348

Rotational constants (GHz): 0.321, 0.155, 0.123

C[C@H]1C[C@H](/N=N/c2cccc(Oc3ccccc3)c2)CCS1, C18H20N2OS:

42
C[C@H]1C[C@H](/N=N/c2cccc(Oc3ccccc3)c2)CCS1 C18H20N2OS
C -3.861 1.523 -1.252
C -2.508 0.893 -1.536
C -2.652 -0.579 -1.903
C -1.334 -1.297 -2.196
N -0.525 -1.274 -0.974
N -0.420 -2.394 -0.442
C 0.357 -2.395 0.761
C 0.431 -3.605 1.433
C 1.167 -3.680 2.615
C 1.818 -2.562 3.109
C 1.734 -1.352 2.413
O 2.417 -0.297 2.963
C 2.251 0.934 2.353
C 1.152 1.716 2.680
C 1.003 2.960 2.078
C 1.946 3.412 1.160
C 3.046 2.620 0.849
C 3.203 1.373 1.445
C 1.008 -1.256 1.239
C -0.530 -0.632 -3.311
C -0.227 0.835 -3.045
S -1.729 1.826 -2.883
H -3.758 2.573 -0.984
H -4.348 1.003 -0.426
H -4.506 1.454 -2.128
H -1.865 0.989 -0.659
H -3.151 -1.101 -1.081
H -3.292 -0.661 -2.784
H -1.544 -2.337 -2.457
H -0.085 -4.464 1.029
H 1.232 -4.614 3.154
H 2.393 -2.599 4.023
H 0.429 1.343 3.392
H 0.150 3.575 2.326
H 1.824 4.378 0.692
H 3.782 2.970 0.139
H 4.046 0.738 1.215
H 0.932 -0.331 0.689
H -1.095 -0.722 -4.241
H 0.408 -1.178 -3.438
H 0.326 1.269 -3.877
H 0.373 0.950 -2.142

Rotational constants (GHz): 0.318, 0.190, 0.138

C[C@H]1C[C@@H](/N=N/c2ccccc2)[C@H]2SCN[C@@H]21, C13H17N3S:

34
C[C@H]1C[C@@H](/N=N/c2ccccc2)[C@H]2SCN[C@@H]21 C13H17N3S
C 2.396 0.963 -2.679
C 2.523 0.084 -1.448
C 2.220 0.826 -0.113
C 1.392 -0.132 0.800
N -0.016 0.254 0.742
N -0.471 0.553 1.861
C -1.856 0.908 1.850
C -2.314 1.596 2.967
C -3.649 1.976 3.043
C -4.523 1.645 2.014
C -4.061 0.934 0.907
C -2.728 0.565 0.817
C 1.592 -1.465 0.087
S 0.489 -2.885 0.208
C 0.659 -3.162 -1.654
N 1.660 -2.258 -2.183
C 1.528 -1.060 -1.380
H 3.118 1.779 -2.656
H 2.562 0.386 -3.588
H 1.397 1.398 -2.729
H 3.533 -0.335 -1.403
H 1.638 1.728 -0.304
H 3.135 1.129 0.392
H 1.728 -0.130 1.836
H -1.615 1.825 3.758
H -4.007 2.519 3.906
H -5.564 1.928 2.077
H -4.747 0.665 0.116
H -2.351 0.006 -0.027
H 2.613 -1.788 0.308
H -0.309 -2.940 -2.092
H 0.921 -4.199 -1.840
H 2.581 -2.655 -2.029
H 0.527 -0.657 -1.565

Rotational constants (GHz): 0.774, 0.228, 0.207

C[C@H]1C[C@@H](/N=N/c2ccccc2)[C@@H]2SCN[C@H]21, C13H17N3S:

34
C[C@H]1C[C@@H](/N=N/c2ccccc2)[C@@H]2SCN[C@H]21 C13H17N3S
C 1.878 3.147 0.868
C 2.228 1.690 1.136
C 0.985 0.833 1.529
C 0.764 -0.222 0.405
N -0.662 -0.414 0.176
N -1.035 -1.573 0.436
C -2.429 -1.808 0.221
C -3.312 -0.864 -0.306
C -4.644 -1.205 -0.480
C -5.098 -2.478 -0.132
C -4.214 -3.414 0.390
C -2.876 -3.078 0.565
C 1.442 0.460 -0.765
S 2.013 -0.388 -2.246
C 3.635 0.580 -2.172
N 3.555 1.567 -1.113
C 2.726 0.946 -0.100
H 1.459 3.607 1.763
H 1.135 3.242 0.075
H 2.764 3.716 0.583
H 2.979 1.653 1.924
H 1.101 0.342 2.493
H 0.096 1.464 1.588
H 1.236 -1.178 0.639
H -2.942 0.115 -0.572
H -5.334 -0.481 -0.889
H -6.138 -2.735 -0.273
H -4.563 -4.401 0.658
H -2.163 -3.786 0.965
H 0.827 1.316 -1.052
H 4.418 -0.140 -1.949
H 3.823 1.045 -3.134
H 3.082 2.392 -1.465
H 3.263 0.052 0.233

Rotational constants (GHz): 0.951, 0.191, 0.175